Bonds broken and formed (computed, gas phase, 298.15 K, bond dissociation enthalpies in kcal/mol, from a machine-learned potential, ±0.6 kcal/mol)

C=CCC(O)(COc1ccccc1)OC + O -> COO + C=CCC(O)COc1ccccc1
Broken: O-C in C=CCC(O)(COc1ccccc1)OC 88.9, O-H in O 118.6
Formed: O-O in COO 44.1, C-H in C=CCC(O)COc1ccccc1 94.7
ΔH = 207.5 - 138.8 = 68.7 kcal/mol